## Computed geometry (isolated molecules, Å, at the energy minimum)

### CCO[C@]1(C(N)=O)O[C@@H](B(O)O)c2onnc2[C@@H]1N(C)C(C)=O, C11H17BN4O7

40
C11H17BN4O7
C -0.888 -3.198 -1.382
C 0.204 -2.160 -1.328
O -0.323 -1.030 -0.621
C 0.608 -0.069 -0.273
C 1.433 0.406 -1.483
N 2.741 0.601 -1.244
O 0.881 0.604 -2.548
O 1.523 -0.560 0.705
C 0.920 -1.215 1.824
B 2.023 -1.466 2.952
O 1.691 -1.608 4.258
O 3.311 -1.584 2.558
C -0.233 -0.398 2.278
O -0.906 -0.604 3.396
N -1.952 0.496 3.391
N -1.768 1.155 2.359
C -0.726 0.667 1.608
C -0.155 1.151 0.320
N -1.108 1.754 -0.574
C -2.303 1.026 -0.970
C -0.691 2.884 -1.237
C -1.618 3.418 -2.296
O 0.369 3.431 -0.978
H -0.540 -4.078 -1.922
H -1.761 -2.801 -1.895
H -1.184 -3.501 -0.379
H 1.086 -2.537 -0.803
H 0.502 -1.845 -2.328
H 3.303 1.011 -1.968
H 3.132 0.381 -0.347
H 0.534 -2.197 1.512
H 0.765 -1.443 4.454
H 3.895 -1.761 3.300
H 0.594 1.921 0.506
H -2.153 0.485 -1.904
H -3.142 1.710 -1.069
H -2.544 0.304 -0.196
H -2.581 3.701 -1.873
H -1.146 4.288 -2.737
H -1.792 2.666 -3.065

Rotational constants (GHz): 0.362, 0.225, 0.193

### C1CN[C@H]2c3nonc3CCN[C@H]2C1, C9H14N4O

28
C9H14N4O
C -1.130 -1.823 -1.579
C 0.145 -2.419 -0.991
N 0.981 -1.445 -0.288
C 0.210 -0.770 0.752
C 1.094 0.116 1.568
N 1.545 -0.258 2.732
O 2.297 0.783 3.199
N 2.296 1.824 2.309
C 1.568 1.434 1.301
C 1.280 2.310 0.133
C -0.198 2.288 -0.242
N -0.612 0.996 -0.780
C -1.015 -0.023 0.188
C -1.902 -1.053 -0.509
H -1.756 -2.614 -1.995
H -0.867 -1.153 -2.400
H 0.749 -2.885 -1.770
H -0.113 -3.202 -0.273
H 1.282 -0.742 -0.955
H -0.158 -1.543 1.431
H 1.860 1.980 -0.731
H 1.593 3.323 0.381
H -0.361 3.033 -1.020
H -0.799 2.582 0.629
H -1.375 1.141 -1.426
H -1.567 0.425 1.028
H -2.776 -0.557 -0.938
H -2.273 -1.750 0.245

Rotational constants (GHz): 1.290, 0.566, 0.454

### O=C(O)CC(=S)OCB(O)O, C4H7BO5S

18
C4H7BO5S
O -0.172 -0.102 2.050
C -1.344 -0.277 1.830
O -2.220 -0.594 2.791
C -2.022 -0.171 0.487
C -1.042 0.271 -0.563
S -0.979 1.782 -1.165
O -0.237 -0.736 -0.860
C 0.898 -0.471 -1.715
B 2.055 0.311 -0.955
O 3.104 0.693 -1.732
O 2.075 0.543 0.374
H -1.724 -0.641 3.618
H -2.426 -1.155 0.242
H -2.845 0.532 0.567
H 1.237 -1.460 -2.018
H 0.567 0.070 -2.601
H 3.785 1.130 -1.217
H 1.290 0.276 0.870

Rotational constants (GHz): 1.487, 0.632, 0.525